**Calculated heats of reaction (gas phase, 298.15 K, machine-learned potential, ±0.8 kcal/mol)**

reaction	type	ΔH (kcal/mol)
COC(=O)CCC(C[N+](=O)[O-])C(C)=O + 3 [H][H] = COC(=O)CCC(CN)C(C)=O + 2 O	reduction of the nitro group with hydrogen	-102.7
COC(=O)CCC(C[N+](=O)[O-])C(C)=O + CN = CN=C(C)C(CCC(=O)OC)C[N+](=O)[O-] + O	imine formation with methylamine	-0.6
COC(=O)CCC(C[N+](=O)[O-])C(C)=O + O = COC(=O)CCC(C[N+](=O)[O-])C(C)(O)O	hydration of the carbonyl group	-5.1
COC(=O)CCC(C[N+](=O)[O-])C(C)=O + NO = COC(=O)CCC(C[N+](=O)[O-])C(C)=NO + O	oxime formation	-9.4
NC1CCSCC(N)C1NC(=O)NC1CC1 + [H][H] = CC(C)NC(=O)NC1C(N)CCSCC1N	opening of the three-membered ring with hydrogen	-37.5
NC1CCSCC(N)C1NC(=O)NC1CC1 + ClCl = NC1CCSCC(N)C1(Cl)NC(=O)NC1CC1 + Cl	chlorination of a saturated carbon	-30.9
NC1CCSCC(N)C1NC(=O)NC1CC1 + OO = NC1CCS(=O)CC(N)C1NC(=O)NC1CC1 + O	oxidation of the sulfur atom with hydrogen peroxide	-53.7
NC1CCSCC(N)C1NC(=O)NC1CC1 + [H][H] = CCCNC(=O)NC1C(N)CCSCC1N	opening of the three-membered ring with hydrogen	-36.0
O=C(O)c1cc(CO)[nH]n1 + ClCl = O=C(O)c1n[nH]c(CO)c1Cl + Cl	chlorination of the aromatic ring	-24.2
O=C(O)c1cc(CO)[nH]n1 + CN = CNC(=O)c1cc(CO)[nH]n1 + O	condensation of the acid with methylamine	-9.7
O=C(O)c1cc(CO)[nH]n1 + C = Cc1cc(CO)[nH]n1 + O=CO	exchange of groups with methane	7.9
O=C(O)c1cc(CO)[nH]n1 + CO = COC(=O)c1cc(CO)[nH]n1 + O	esterification with methanol	-4.0